**Tautomeric equilibria (calculated, isolated molecules, 298.15 K, from a machine-learned potential, ±1.9 kJ/mol)**

{"tautomer_a": "NC(=S)Nc1ccccc1", "tautomer_b": "NC(S)=Nc1ccccc1", "delta_h_a_to_b_kj_per_mol": 33.7, "delta_g_a_to_b_kj_per_mol": 32.8}
{"tautomer_a": "NC(=S)Nc1ccccc1", "tautomer_b": "N=C(S)Nc1ccccc1", "delta_h_a_to_b_kj_per_mol": 49.2, "delta_g_a_to_b_kj_per_mol": 47.5}